# Tautomeric equilibria (calculated, gas phase, 298.15 K, ±1.5 to 4 kJ/mol)

tautomer A,tautomer B,ΔH (A to B) (kJ/mol),ΔG (A to B) (kJ/mol)
CC(C)C(S)N=C(O)c1ccccc1,CC(C)C(S)NC(=O)c1ccccc1,-44.9,-47.7
COC(O)=CC(C)(OC)OC,COC(=O)CC(C)(OC)OC,-90.4,-91.7
C=C(c1c(CC)c(Br)c2nnc(CN=O)nc2c1F)C(F)(F)F,C=C(c1c(CC)c(Br)c2nnc(C=NO)nc2c1F)C(F)(F)F,-65.4,-63.7
C=C(c1c(CC)c(Br)c2c(c1F)=NC(=C=NO)NN=2)C(F)(F)F,C=C(c1c(CC)c(Br)c2nnc(C=NO)nc2c1F)C(F)(F)F,-180.0,-177.3
C=C(c1c(F)c2c(c(Br)c1CC)N=NC(=CN=O)N2)C(F)(F)F,C=C(c1c(CC)c(Br)c2nnc(C=NO)nc2c1F)C(F)(F)F,-63.4,-66.1
CN(CC1CC1)C(O)=CC(F)(F)F,CN(CC1CC1)C(=O)CC(F)(F)F,-77.0,-78.7
C=C(O)C1CC1CO,CC(=O)C1CC1CO,-53.9,-56.1
CC(O)=C1CC1CO,CC(=O)C1CC1CO,-86.2,-84.3
CC(C)(C)c1ccc(C(=N)O)c(Cl)c1,CC(C)(C)c1ccc(C(N)=O)c(Cl)c1,-51.5,-53.2
C#CCCc1cccc(C(=C)O)c1,C#CCCc1cccc(C(C)=O)c1,-52.1,-51.7
C=C(O)Oc1ccc(N(C)C)cc1,CC(=O)Oc1ccc(N(C)C)cc1,-100.4,-102.4